## Computed deprotonation enthalpies (isolated molecules, 298.15 K, ±0.02 eV)

### COC(=O)c1nc2ccccc2[nH]1

ion formed	atom	deprotonation enthalpy (eV)
COC(=O)c1nc2ccccc2[n-]1	N	14.625

### C=C(C=CN)N(C)C

ion formed	atom	deprotonation enthalpy (eV)
C=C(C=C[NH-])N(C)C	N	15.884